**Bond dissociation enthalpy by substituent, computed (gas phase, 298.15 K, ±0.5 kcal/mol)**

substituent,molecule,product,bond dissociation enthalpy (kcal/mol)
H,CN(C)C(C)(N)C#N,CN(C)C(C)([NH])C#N + [H],102.3
methylthio,CSCC(N)(C#N)N(C)C,CSCC([NH])(C#N)N(C)C + [H],102.6
4-(trifluoromethyl)phenyl,CN(C)C(N)(C#N)Cc1ccc(C(F)(F)F)cc1,CN(C)C([NH])(C#N)Cc1ccc(C(F)(F)F)cc1 + [H],102.7
isopropenyl,C=C(C)CC(N)(C#N)N(C)C,C=C(C)CC([NH])(C#N)N(C)C + [H],102.7
amino,CN(C)C(N)(C#N)CN,CN(C)C([NH])(C#N)CN + [H],103.0
acetamido,CC(=O)NCC(N)(C#N)N(C)C,CC(=O)NCC([NH])(C#N)N(C)C + [H],103.7
cyano,CN(C)C(N)(C#N)CC#N,CN(C)C([NH])(C#N)CC#N + [H],105.3

substituent,molecule,product,bond dissociation enthalpy (kcal/mol)
H,CC(=O)CC(=O)CCO,[CH2]C(C)=O + O=[C]CCO,78.3
fluoromethyl,CC(=O)CC(=O)CC(O)CF,[CH2]C(C)=O + O=[C]CC(O)CF,78.4
2-thienyl,CC(=O)CC(=O)CC(O)c1cccs1,[CH2]C(C)=O + O=[C]CC(O)c1cccs1,78.7
4-fluorophenyl,CC(=O)CC(=O)CC(O)c1ccc(F)cc1,[CH2]C(C)=O + O=[C]CC(O)c1ccc(F)cc1,78.8
phenyl,CC(=O)CC(=O)CC(O)c1ccccc1,[CH2]C(C)=O + O=[C]CC(O)c1ccccc1,79.3
trifluoromethyl,CC(=O)CC(=O)CC(O)C(F)(F)F,[CH2]C(C)=O + O=[C]CC(O)C(F)(F)F,79.6